Enthalpies of isomers, calculated (isolated molecules, 298.15 K):

C9H11N5O3 (±1.1 kJ/mol):

isomer: enthalpy above the lowest of these (kJ/mol)
- C=C[C@@H]1CO[C@@H]([N+](=O)[O-])[C@H]1/C=C\c1nn[nH]n1: 0.0
- C=C[C@@H]1CO[C@H]([N+](=O)[O-])[C@H]1/C=C/c1nn[nH]n1: 1.9
- C=C[C@@H]1CO[C@H]([N+](=O)[O-])[C@@H]1/C=C/c1nn[nH]n1: 11.9
- C=C[C@@H]1CO[C@@H]([N+](=O)[O-])[C@@H]1/C=C\c1nn[nH]n1: 8.1

C12H17F (±2 kJ/mol):

- Cc1cc(F)c(C(C)(C)C)cc1C: 0.0
- CC(C)(C)CCc1cccc(F)c1: 11.5
- CC(C)(C)c1cccc(CCF)c1: 17.5
- CC(C)(C)[C@@H](CF)c1ccccc1: 29.3
- CC(C)c1ccc(F)c(C(C)C)c1: 9.1
- CC(C)[C@@H](F)CCc1ccccc1: 9.7

C11H18F2N2O (±1.1 kJ/mol):

- C=C[C@@H]1[C@@H]2CNC[C@@H]2C[C@@H](C(F)F)[C@H]1NO: 9.2
- C=C[C@@H]1[C@@H]2CNC[C@@H]2C[C@H](C(F)F)[C@H]1NO: 0.0
- C=C[C@@H]1[C@@H]2CNC[C@@H]2C[C@H](C(F)F)[C@@H]1NO: 13.8
- C=C[C@@H]1[C@@H]2CNC[C@H]2C[C@@H](C(F)F)[C@@H]1NO: 6.6